Computed tautomers (gas phase, 298.15 K, ±1.7 to 4 kJ/mol)

tautomer A	tautomer B	ΔH (A to B) (kJ/mol)	ΔG (A to B) (kJ/mol)	B at equilibrium (%)
CC(=O)Oc1ccc2ccc(C(C)(C)C)cc2n1	C=C(O)Oc1ccc2ccc(C(C)(C)C)cc2n1	84.2	88.8	<1
CN(C)CC(=O)NCBr	CN(C)C=C(O)NCBr	86.1	85.4	<1
CN(C)CC(=O)NCBr	CN(C)CC(O)=NCBr	64.1	63.8	<1
COCCC(=O)NCc1ccc(C(F)(F)F)cc1	COCC=C(O)NCc1ccc(C(F)(F)F)cc1	93.5	95.1	<1
COCCC(=O)NCc1ccc(C(F)(F)F)cc1	COCCC(O)=NCc1ccc(C(F)(F)F)cc1	52.9	53.1	<1
Nc1nnc(S(=O)(=O)COC(F)(F)F)nc1CCC=O	NC1=NN=C(S(=O)(=O)COC(F)(F)F)NC1=CC=CO	62.6	61.6	<1
Nc1nnc(S(=O)(=O)COC(F)(F)F)nc1CCC=O	NC1=C(C=CC=O)N=C(S(=O)(=O)COC(F)(F)F)NN1	102.6	97.4	<1
Nc1nnc(S(=O)(=O)COC(F)(F)F)nc1CCC=O	N=C1NN=C(S(=O)(=O)COC(F)(F)F)NC1=CC=CO	69.8	66.3	<1
Nc1nnc(S(=O)(=O)COC(F)(F)F)nc1CCC=O	N=C1NN=C(S(=O)(=O)COC(F)(F)F)NC1=CCC=O	60.3	54.9	<1